## Calculated conformers (gas phase, atoms numbered as in the SMILES, hydrogens last, ±0.004 eV)

### O=C1[C@@H](Cc2ccccc2)CC[C@H]1C1CCC1

conformer,shape,ΔE (eV)
1,C2-C3-C4-C5 64°; C3-C4-C5-C6 92°; C12-C13-C14-C15 -71°,0.000
2,C2-C3-C4-C5 64°; C3-C4-C5-C6 -88°; C12-C13-C14-C15 36°,0.041
3,C2-C3-C4-C5 64°; C3-C4-C5-C6 -84°; C12-C13-C14-C15 -171°,0.047
4,C2-C3-C4-C5 66°; C3-C4-C5-C6 93°; C12-C13-C14-C15 -57°,0.059

### O=C1[C@@H](Cc2ccccc2)CC[C@@H]1[C@@H]1CO1

conformer,shape,ΔE (eV)
1,C2-C3-C4-C5 -176°; C3-C4-C5-C6 81°; C12-C13-C14-C15 28°,0.000
2,C2-C3-C4-C5 65°; C3-C4-C5-C6 -85°; C12-C13-C14-C15 150°,0.001
3,C2-C3-C4-C5 67°; C3-C4-C5-C6 -83°; C12-C13-C14-C15 153°,0.002
4,C2-C3-C4-C5 67°; C3-C4-C5-C6 95°; C12-C13-C14-C15 147°,0.002
5,C2-C3-C4-C5 -176°; C3-C4-C5-C6 79°; C12-C13-C14-C15 149°,0.026